Reaction enthalpies from bond strengths, computed (gas phase, 298.15 K, bond dissociation enthalpies in kJ/mol, ±2 kJ/mol)

C=CCOC(C=C)C(N)=O + methane, C -> C=CC(OC)C(N)=O + propene, C=CC: ΔH 19.0 kJ/mol
  broken: O-C in C=CCOC(C=C)C(N)=O 295.4, C-H in methane, C 438.0
  formed: O-C in C=CC(OC)C(N)=O 348.8, C-H in propene, C=CC 365.6